Computed electron affinities of radicals (isolated molecules, 298.15 K, ±0.5 kcal/mol)

radical,anion,electron affinity (kcal/mol)
C1CC2CSCC2[N]1,C1CC2CSCC2[N-]1,24.5
C1CC2CSCNC2[N]1,C1CC2CSCNC2[N-]1,27.2
C1CC2CS[N]C2CN1,C1CC2CS[N-]C2CN1,21.5
C1CC2CSNC2C[N]1,C1CC2CSNC2C[N-]1,29.8